## Conformers, computed (isolated molecules, atoms numbered as in the SMILES, hydrogens last, ±0.4 kJ/mol)

### CO[C@@H]1C[C@@H](C)[C@@H]2C[C@H](C(C)C)C[C@H]21

conformer: shape | energy above the lowest (kJ/mol)
1: C1-O2-C3-C4 -174°; C8-C9-C10-C11 53° | 0.0
2: C1-O2-C3-C4 -72°; C8-C9-C10-C11 175° | 1.3
3: C1-O2-C3-C4 -175°; C8-C9-C10-C11 61° | 2.0
4: C1-O2-C3-C4 -175°; C8-C9-C10-C11 -68° | 2.7
5: C1-O2-C3-C4 -72°; C8-C9-C10-C11 61° | 3.2

### CO[C@@H]1C[C@@H](C)[C@H]2C[C@@H](C(C)C)C[C@H]21

1: C1-O2-C3-C4 -168°; C8-C9-C10-C11 -60° | 0.0
2: C1-O2-C3-C4 -78°; C8-C9-C10-C11 -60° | 0.9
3: C1-O2-C3-C4 -168°; C8-C9-C10-C11 -175° | 5.1
4: C1-O2-C3-C4 -167°; C8-C9-C10-C11 -67° | 5.2
5: C1-O2-C3-C4 -79°; C8-C9-C10-C11 -68° | 6.0

### CO[C@@H]1C[C@@H](C)[C@H]2C[C@H](C(C)C)C[C@@H]21

1: C1-O2-C3-C4 -80°; C8-C9-C10-C11 64° | 0.0
2: C1-O2-C3-C4 -157°; C8-C9-C10-C11 64° | 0.5
3: C1-O2-C3-C4 -80°; C8-C9-C10-C11 -54° | 1.9
4: C1-O2-C3-C4 -156°; C8-C9-C10-C11 -58° | 2.5

### CO[C@@H]1C[C@H](C)[C@@H]2CCN[C@@H]21

1: C1-O2-C3-C4 -170° | 0.0
2: C1-O2-C3-C4 -67° | 6.2
3: C1-O2-C3-C4 -68° | 7.7
4: C1-O2-C3-C4 -66°; hydrogen bond N10-H···O2 2.14 Å | 8.4
5: C1-O2-C3-C4 -172° | 9.4

### CO[C@@H]1C[C@@H](C)[C@@H]2O[C@]12NCc1cc(CO)cnn1

1: C1-O2-C3-C4 70°; O8-C9-N10-C11 25°; C9-N10-C11-C12 -75°; N10-C11-C12-C13 119°; C13-C14-C15-O16 -22° | 0.0
2: C1-O2-C3-C4 -69°; O8-C9-N10-C11 -74°; C9-N10-C11-C12 65°; N10-C11-C12-C13 -103°; C13-C14-C15-O16 -17° | 1.2
3: C1-O2-C3-C4 -147°; O8-C9-N10-C11 -29°; C9-N10-C11-C12 -69°; N10-C11-C12-C13 80°; C13-C14-C15-O16 -87°; hydrogen bond O16-H···O2 2.04 Å | 1.8
4: C1-O2-C3-C4 64°; O8-C9-N10-C11 -49°; C9-N10-C11-C12 -81°; N10-C11-C12-C13 -24°; C13-C14-C15-O16 82°; hydrogen bond O16-H···O2 2.03 Å | 2.9
5: C1-O2-C3-C4 55°; O8-C9-N10-C11 -71°; C9-N10-C11-C12 76°; N10-C11-C12-C13 -130°; C13-C14-C15-O16 -24° | 7.6

### CO[C@@H]1C[C@@H](C)[C@H]2O[C@]21NCc1cc(CO)cnn1

1: C1-O2-C3-C4 60°; O8-C9-N10-C11 60°; C9-N10-C11-C12 74°; N10-C11-C12-C13 40°; C13-C14-C15-O16 -83°; hydrogen bond O16-H···O2 1.96 Å | 0.0
2: C1-O2-C3-C4 -153°; O8-C9-N10-C11 -63°; C9-N10-C11-C12 -75°; N10-C11-C12-C13 -35°; C13-C14-C15-O16 124° | 4.3
3: C1-O2-C3-C4 -85°; O8-C9-N10-C11 101°; C9-N10-C11-C12 -62°; N10-C11-C12-C13 -41°; C13-C14-C15-O16 -176° | 6.5
4: C1-O2-C3-C4 -82°; O8-C9-N10-C11 80°; C9-N10-C11-C12 -167°; N10-C11-C12-C13 53°; C13-C14-C15-O16 -134° | 9.9